# Calculated reaction enthalpies from bond strengths (gas phase, 298.15 K, bond dissociation enthalpies in kcal/mol, machine-learned potential, ±0.6 kcal/mol)

C=CC(C=C)OC=CCOC + [H][H] -> COCC=CO + C=CCC=C
Broken: O-C in C=CC(C=C)OC=CCOC 39.3, H-H in [H][H] 104.1
Formed: O-H in COCC=CO 86.6, C-H in C=CCC=C 75.4
ΔH = 143.4 - 162.0 = -18.6 kcal/mol

CCN=O + S -> O=NCS + C
Broken: C-C in CCN=O 61.2, S-H in S 90.9
Formed: C-S in O=NCS 44.0, C-H in C 104.7
ΔH = 152.1 - 148.7 = 3.4 kcal/mol

O=C(C[N+](=O)[O-])c1cccc(F)c1 + S -> Fc1cccc(S)c1 + O=CC[N+](=O)[O-]
Broken: C-C in O=C(C[N+](=O)[O-])c1cccc(F)c1 98.6, S-H in S 90.9
Formed: C-S in Fc1cccc(S)c1 87.6, C-H in O=CC[N+](=O)[O-] 90.5
ΔH = 189.5 - 178.1 = 11.4 kcal/mol

C#CC1CCC(C(C)(C)C)CC1 + ClCl -> C#CCl + CC(C)(C)C1CCC(Cl)CC1
Broken: C-C in C#CC1CCC(C(C)(C)C)CC1 124.7, Cl-Cl in ClCl 57.8
Formed: C-Cl in C#CCl 109.6, C-Cl in CC(C)(C)C1CCC(Cl)CC1 86.5
ΔH = 182.5 - 196.1 = -13.6 kcal/mol